**Reaction thermochemistry, computed (gas phase, 298.15 K, ±0.7 kcal/mol)**

reaction	ΔH (kcal/mol)	ΔG (kcal/mol)
COC=O + COc1ccc(C)c([Si](C)(C)C)c1 → COC(=O)c1ccc(OC)cc1[Si](C)(C)C + C	-11.8	-9.1
COC(=O)c1ccc(OC)cc1[Si](C)(C)CCl + Cl → COC(=O)c1ccc(OC)cc1[Si](C)(C)C + ClCl	26.5	25.4
NCc1nc(O)[nH]c1[N+](=O)[O-] + O → NCc1c[nH]c(O)n1 + O[N+](=O)[O-]	29.2	27.8
NCc1nc(O)[nH]c1Cl + Cl → NCc1c[nH]c(O)n1 + ClCl	26.1	25.8
CC[Si](C)(C)C + COCC(O)C#N → COCC(O)(C#N)C[Si](C)(C)C + C	-9.6	-6.1
COCC(C#N)=C[Si](C)(C)C + O → COCC(O)(C#N)C[Si](C)(C)C	-9.6	2.4
CC(=O)OCNC(=O)NC(Cl)N(C)C + Cl → CC(=O)OCNC(=O)NCN(C)C + ClCl	34.9	34.2
CC(=O)OCNC(=O)NCN(C)CCl + Cl → CC(=O)OCNC(=O)NCN(C)C + ClCl	36.1	35.0
Cc1cc([N+](=O)[O-])c(C(F)(F)F)[nH]1 + O → Cc1ccc(C(F)(F)F)[nH]1 + O[N+](=O)[O-]	26.6	24.9
CCCc1cncc(C(N)=O)c1 → NC(=O)c1cncc(C2CC2)c1 + [H][H]	35.5	28.0
CC(C)c1cncc(C(N)=O)c1 → NC(=O)c1cncc(C2CC2)c1 + [H][H]	36.6	28.7
NC(Cl)c1ccc2nc(C(=O)O)[nH]c2c1 + Cl → NCc1ccc2nc(C(=O)O)[nH]c2c1 + ClCl	33.5	32.4
NCc1cc([N+](=O)[O-])c2nc(C(=O)O)[nH]c2c1 + O → NCc1ccc2nc(C(=O)O)[nH]c2c1 + O[N+](=O)[O-]	25.5	24.1
C#Cc1cccc(C=CCC(C)(O)C#N)c1 → C#Cc1cccc(C=CCC(C)=O)c1 + C#N	12.6	0.4
C#Cc1cc(Cl)cc(C=CCC(C)=O)c1 + Cl → C#Cc1cccc(C=CCC(C)=O)c1 + ClCl	29.0	28.4
NCOC(=O)C(O)C1CC1 + Br → O=C(OCBr)C(O)C1CC1 + N	3.8	3.4
O=C(OCBr)C(=O)C1CC1 + [H][H] → O=C(OCBr)C(O)C1CC1	-18.8	-10.0
COC(=O)CC(N)COC(C)=O + O → CC(=O)OCC(N)CC(=O)O + CO	4.4	2.8
CC(=O)OCC(C)N + O=C=O → CC(=O)OCC(N)CC(=O)O	6.3	17.3